# Conformers (computed, gas phase, atoms numbered as in the SMILES, hydrogens last, ±0.1 kcal/mol)

## COC(=O)/C(=C/C=N\O)c1ccnnn1

conformer: shape | energy above the lowest (kcal/mol)
1: C1-O2-C3-O4 0°; O2-C3-C5-C6 -4°; C5-C6-C7-N8 180°; C7-N8-O9-H21 -180°; C3-C5-C10-C11 43° | 0.00
2: C1-O2-C3-O4 -1°; O2-C3-C5-C6 -175°; C5-C6-C7-N8 177°; C7-N8-O9-H21 179°; C3-C5-C10-C11 51° | 1.09

## COC(=O)/C(=C\C=N/O)c1ccnnn1

1: C1-O2-C3-O4 -2°; O2-C3-C5-C6 -47°; C5-C6-C7-N8 -179°; C7-N8-O9-H21 180°; C3-C5-C10-C11 4° | 0.00
2: C1-O2-C3-O4 -1°; O2-C3-C5-C6 -151°; C5-C6-C7-N8 -178°; C7-N8-O9-H21 -179°; C3-C5-C10-C11 33° | 0.27
3: C1-O2-C3-O4 -5°; O2-C3-C5-C6 137°; C5-C6-C7-N8 -178°; C7-N8-O9-H21 -179°; C3-C5-C10-C11 146° | 0.54

## COC(=O)/C(=C\C=N\O)c1ccnnn1

1: C1-O2-C3-O4 2°; O2-C3-C5-C6 42°; C5-C6-C7-N8 179°; C7-N8-O9-H21 180°; C3-C5-C10-C11 -3° | 0.00
2: C1-O2-C3-O4 1°; O2-C3-C5-C6 24°; C5-C6-C7-N8 -179°; C7-N8-O9-H21 180°; C3-C5-C10-C11 23° | 0.03
3: C1-O2-C3-O4 0°; O2-C3-C5-C6 154°; C5-C6-C7-N8 180°; C7-N8-O9-H21 180°; C3-C5-C10-C11 -32° | 0.23
4: C1-O2-C3-O4 4°; O2-C3-C5-C6 -145°; C5-C6-C7-N8 179°; C7-N8-O9-H21 -179°; C3-C5-C10-C11 -142° | 1.04

## CC(C)[C@@H]1C[C@H](S(C)(=O)=O)CO1

1: C1-C2-C4-C5 -61°; C5-C6-S7-C8 -61° | 0.00
2: C1-C2-C4-C5 -63°; C5-C6-S7-C8 -63° | 0.66
3: C1-C2-C4-C5 -175°; C5-C6-S7-C8 -63° | 0.92
4: C1-C2-C4-C5 -60°; C5-C6-S7-C8 -177° | 1.95